Calculated reaction enthalpies from bond strengths (gas phase, 298.15 K, bond dissociation enthalpies in kJ/mol, ±1.9 kJ/mol):

NCC(N)(O)CF + S → NS + CC(N)(O)CF; broken N-C in NCC(N)(O)CF 371, S-H in S 380; formed N-S in NS 279, C-H in CC(N)(O)CF 432; ΔH 751 - 711 = 40 kJ/mol